# Calculated reaction enthalpies from bond strengths (isolated molecules, 298.15 K, bond dissociation enthalpies in kJ/mol, ±2 kJ/mol)

CC(C)OC(=O)CS + BrBr (bromine) → CBr (bromomethane) + CC(Br)OC(=O)CS: ΔH -11.7 kJ/mol
  broken: C-C in CC(C)OC(=O)CS 376.4, Br-Br in BrBr (bromine) 192.5
  formed: C-Br in CBr (bromomethane) 293.5, C-Br in CC(Br)OC(=O)CS 287.1